Calculated positions (Å) and forces (meV/Å, ±9), a distorted molecule. Atoms in the order of the SMILES, hydrogens last

COc1ccc([C@H]2C=CCC[C@@H]2SC)cc1:

Energy above the relaxed shape: 804 meV

atom x y z Fx Fy Fz
C1 0.435 -0.944 -5.098 -4 -27 1
O2 -0.633 -0.887 -4.173 -3 4 4
C3 -0.348 -0.392 -2.939 -15 -11 17
C4 -1.417 -0.352 -2.039 -4 -3 -54
C5 -1.225 0.135 -0.759 -3 0 35
C6 0.029 0.589 -0.336 -5 0 -12
C7 0.247 1.046 1.085 83 -111 18
C8 -0.807 2.037 1.517 14 7 7
C9 -1.357 2.060 2.732 -1 8 13
C10 -0.965 1.116 3.830 -48 -25 -99
C11 0.326 0.373 3.502 400 -301 -83
C12 0.299 -0.139 2.065 -91 -799 -685
S13 1.653 -1.364 1.648 3348 5816 5471
C14 1.049 -2.435 0.644 -3067 -3794 -3854
C15 1.076 0.551 -1.245 35 10 21
C16 0.904 0.064 -2.541 -7 -6 5
H17 0.838 0.050 -5.298 7 23 -5
H18 0.019 -1.355 -6.011 1 -4 0
H19 1.235 -1.593 -4.737 -2 5 -4
H20 -2.384 -0.705 -2.369 13 5 10
H21 -2.062 0.163 -0.071 5 2 -5
H22 1.225 1.537 1.124 14 8 -5
H23 -1.123 2.758 0.771 6 0 4
H24 -2.121 2.797 2.951 -3 -5 1
H25 -1.775 0.399 3.998 10 1 2
H26 -0.852 1.668 4.765 28 -8 5
H27 0.473 -0.460 4.188 12 5 22
H28 1.179 1.046 3.619 -9 -3 12
H29 -0.593 -0.758 1.924 -237 159 37
H30 0.196 -2.939 1.095 -203 -421 -366
H31 1.836 -3.166 0.467 -81 -151 -124
H32 0.759 -1.982 -0.300 -168 -380 -374
H33 2.058 0.889 -0.935 -26 -8 -12
H34 1.746 0.047 -3.216 1 3 -3